Calculated acidities (isolated molecules, 298.15 K, ±0.5 kcal/mol):

**NC(=S)CC(F)F**

| ion formed | atom | deprotonation enthalpy (kcal/mol) |
| --- | --- | --- |
| [NH-]C(=S)CC(F)F | N | 336.6 |

**Cc1cccc(S(=O)(=O)NCC(N)=O)c1**

| ion formed | atom | deprotonation enthalpy (kcal/mol) |
| --- | --- | --- |
| Cc1cccc(S(=O)(=O)[N-]CC(N)=O)c1 | N | 333.4 |
| Cc1cccc(S(=O)(=O)NCC([NH-])=O)c1 | N | 341.0 |
| Cc1cccc(S(=O)(=O)N[CH-]C(N)=O)c1 | C | 352.9 |

**C=Cc1cc(C)cc(N)c1**

| ion formed | atom | deprotonation enthalpy (kcal/mol) |
| --- | --- | --- |
| C=Cc1cc(C)cc([NH-])c1 | N | 364.6 |